Computed positions (Å), relaxed molecules. Atoms in no particular order

atom x y z
O1 -0.185 3.787 2.109
H2 0.028 1.017 2.292
C3 -0.652 -4.074 0.125
H4 0.201 -1.281 1.488
H5 -1.685 -2.676 -1.039
H6 0.242 2.451 -1.741
H7 -0.014 5.266 0.271
H8 0.437 0.126 -2.541
C9 0.118 1.927 0.332
B10 -0.001 3.411 0.808
C11 0.236 1.637 -1.030
C12 0.460 -2.168 -1.058
H13 0.295 -4.415 0.522
C14 0.339 -0.740 -0.583
H15 1.367 -2.617 -0.649
C16 0.344 0.326 -1.481
C17 0.112 0.847 1.224
H18 0.562 -2.168 -2.145
C19 -0.722 -3.001 -0.660
H20 -1.535 -4.638 0.388
C21 0.217 -0.463 0.779
H22 -0.249 3.049 2.716
O23 0.079 4.399 -0.127

Bonds of each atom but hydrogen, with their lengths:
O1: B10 1.367, H22 0.958
C3: H13 1.082, C19 1.331, H20 1.080
C9: B10 1.563, C11 1.398, C17 1.401
B10: O1 1.367, C9 1.563, O23 1.363
C11: H6 1.081, C9 1.398, C16 1.391
C12: C14 1.510, H15 1.092, H18 1.092, C19 1.500
C14: C12 1.510, C16 1.394, C21 1.395
C16: H8 1.083, C11 1.391, C14 1.394
C17: H2 1.085, C9 1.401, C21 1.387
C19: C3 1.331, H5 1.085, C12 1.500
C21: H4 1.083, C14 1.395, C17 1.387
O23: H7 0.959, B10 1.363

Double bond: C3=C19
Aromatic bonds: C9:C11, C9:C17, C11:C16, C14:C16, C14:C21, C17:C21

SMILES: C=CCc1ccc(B(O)O)cc1

Atoms in the order of the SMILES: C3, C19, C12, C14, C16, C11, C9, B10, O1, O23, C17, C21

atom x y z
O1 1.722 1.606 -1.176
H2 1.129 -0.690 0.837
C3 0.598 0.112 0.321
O4 -2.042 1.549 1.677
N5 0.248 1.228 1.181
C6 -1.107 1.012 1.147
C7 1.327 0.481 -0.951
H8 1.906 -0.388 -2.698
N9 1.510 -0.569 -1.793
C10 -0.924 -0.183 0.178
H11 -2.348 -1.615 0.333
N12 -1.355 -1.517 0.497
H13 1.035 -1.438 -1.636
H14 -1.196 -1.721 1.476
H15 -1.285 0.089 -0.813
H16 0.783 2.045 1.421

Bonds of each atom but hydrogen, with their lengths:
O1: C7 1.213
C3: H2 1.092, N5 1.452, C7 1.512, C10 1.557
O4: C6 1.201
N5: C3 1.452, C6 1.373, H16 1.006
C6: O4 1.201, N5 1.373, C10 1.549
C7: O1 1.213, C3 1.512, N9 1.358
N9: C7 1.358, H8 1.004, H13 1.003
C10: C3 1.557, C6 1.549, N12 1.438, H15 1.089
N12: C10 1.438, H11 1.011, H14 1.013

Double bonds: O1=C7, O4=C6

SMILES: NC(=O)[C@H]1NC(=O)[C@@H]1N

Atoms in the order of the SMILES: N9, C7, O1, C3, N5, C6, O4, C10, N12

atom x y z
H1 1.487 0.371 0.907
H2 2.566 1.034 -1.176
H3 2.968 -0.251 -2.440
H4 1.438 -1.329 3.497
H5 -1.440 -1.686 0.872
H6 3.134 -1.093 3.927
C7 2.760 -1.114 1.798
C8 1.711 -0.694 0.780
H9 -3.496 2.553 -2.525
C10 -2.789 1.775 -0.517
C11 2.591 -0.011 -1.458
O12 0.541 -1.454 1.081
C13 -0.637 -1.036 0.549
H14 -2.824 -0.305 -2.824
H15 -4.489 1.276 -1.799
C16 -3.477 1.667 -1.894
H17 -1.580 0.956 -2.714
C18 -2.476 0.548 -2.246
H19 -3.403 1.959 0.363
H20 2.195 -2.003 -0.913
H21 -0.065 0.644 -0.593
H22 -1.973 2.499 -0.541
H23 2.171 0.268 3.355
H24 -2.961 -0.384 -0.342
H25 3.688 -0.600 1.545
C26 -0.871 0.010 -0.249
H27 2.942 -2.183 1.679
C28 -2.239 0.341 -0.727
C29 2.351 -0.801 3.229
C30 2.174 -0.958 -0.621

Bonds of each atom but hydrogen, with their lengths:
C7: C8 1.521, H25 1.091, H27 1.091, C29 1.521
C8: H1 1.096, C7 1.521, O12 1.427, C30 1.499
C10: C16 1.543, H19 1.089, H22 1.091, C28 1.550
C11: H2 1.083, H3 1.079, C30 1.331
O12: C8 1.427, C13 1.358
C13: H5 1.082, O12 1.358, C26 1.336
C16: H9 1.088, C10 1.543, H15 1.089, C18 1.542
C18: H14 1.088, C16 1.542, H17 1.090, C28 1.551
C26: C13 1.336, H21 1.082, C28 1.486
C28: C10 1.550, C18 1.551, H24 1.093, C26 1.486
C29: H4 1.088, H6 1.089, C7 1.521, H23 1.091
C30: C8 1.499, C11 1.331, H20 1.085

Double bonds: C11=C30, C13=C26

SMILES: C=C[C@H](CC)O/C=C/C1CCC1

Atoms in the order of the SMILES: C11, C30, C8, C7, C29, O12, C13, C26, C28, C10, C16, C18

atom x y z
H1 -4.198 3.364 0.682
H2 3.255 0.701 -1.208
C3 -1.123 0.293 -0.281
C4 3.661 0.277 -0.281
H5 3.294 -1.803 -0.664
H6 -5.336 2.019 -1.403
C7 -3.853 2.534 0.095
C8 2.956 -1.032 0.033
H9 -0.375 1.433 1.338
C10 0.055 -2.593 1.225
C11 -0.211 0.624 0.641
H12 -0.339 -3.589 1.355
H13 1.182 -0.605 -1.087
H14 4.722 0.094 -0.442
C15 -3.419 0.840 -1.279
H16 2.667 1.231 1.060
H17 -3.487 0.097 -2.055
O18 -2.628 2.040 0.427
C19 1.439 -0.950 -0.079
C20 0.808 -2.288 0.173
H21 1.040 -3.044 -0.570
O22 3.584 1.216 0.775
C23 -4.382 1.841 -0.940
H24 3.223 -1.359 1.039
O25 1.002 0.046 0.849
C26 -2.374 1.003 -0.421
H27 -0.188 -1.852 1.973
H28 -0.980 -0.539 -0.953

Bonds of each atom but hydrogen, with their lengths:
C3: C11 1.338, C26 1.445, H28 1.079
C4: H2 1.097, C8 1.520, H14 1.089, O22 1.415
C7: H1 1.074, O18 1.362, C23 1.353
C8: C4 1.520, H5 1.093, C19 1.523, H24 1.091
C10: H12 1.079, C20 1.329, H27 1.081
C11: C3 1.338, H9 1.080, O25 1.360
C15: H17 1.076, C23 1.430, C26 1.362
O18: C7 1.362, C26 1.363
C19: C8 1.523, H13 1.096, C20 1.501, O25 1.430
C20: C10 1.329, C19 1.501, H21 1.085
O22: C4 1.415, H16 0.960
C23: H6 1.075, C7 1.353, C15 1.430
O25: C11 1.360, C19 1.430
C26: C3 1.445, C15 1.362, O18 1.363

Double bonds: C3=C11, C10=C20
Aromatic bonds: C7:O18, C7:C23, C15:C23, C15:C26, O18:C26

SMILES: C=C[C@H](CCO)O/C=C/c1ccco1

Atoms in the order of the SMILES: C10, C20, C19, C8, C4, O22, O25, C11, C3, C26, C15, C23, C7, O18

atom x y z
C1 0.377 1.406 0.959
C2 0.919 0.660 2.133
H3 -1.730 -0.941 0.871
C4 0.077 -0.717 -2.097
C5 -1.448 -1.154 -0.172
H6 -0.392 1.607 -0.948
F7 -0.754 0.105 -2.785
C8 -0.120 -0.541 -0.607
H9 -0.101 -1.736 -2.431
H10 0.653 -1.123 -0.103
H11 0.367 2.478 1.103
O12 -2.131 -1.835 -0.891
C13 -0.037 0.905 -0.205
H14 2.007 0.669 2.189
F15 0.446 1.225 3.274
F16 0.522 -0.643 2.140
F17 1.347 -0.365 -2.428

Bonds of each atom but hydrogen, with their lengths:
C1: C2 1.493, H11 1.082, C13 1.333
C2: C1 1.493, H14 1.089, F15 1.358, F16 1.362
C4: F7 1.356, C8 1.513, H9 1.087, F17 1.359
C5: H3 1.101, C8 1.526, O12 1.203
F7: C4 1.356
C8: C4 1.513, C5 1.526, H10 1.091, C13 1.503
O12: C5 1.203
C13: C1 1.333, H6 1.082, C8 1.503
F15: C2 1.358
F16: C2 1.362
F17: C4 1.359

Double bonds: C1=C13, C5=O12

SMILES: O=C[C@H](/C=C\C(F)F)C(F)F

Atoms in the order of the SMILES: O12, C5, C8, C13, C1, C2, F16, F15, C4, F7, F17

atom x y z
C1 -0.347 -0.609 0.682
H2 -1.885 -2.220 -1.176
S3 -0.119 -2.323 0.375
N4 -0.807 1.511 -2.246
C5 -0.098 1.936 -1.439
H6 0.668 3.481 -0.250
O7 -0.683 2.093 1.378
O8 1.288 -2.579 0.269
O9 -0.916 -3.047 1.319
H10 -0.755 -3.571 -1.467
C11 0.588 1.684 0.924
H12 -0.859 1.666 2.219
H13 -1.368 -0.282 0.817
C14 -0.841 -2.515 -1.223
H15 1.695 -0.208 0.561
H16 1.841 2.255 -0.743
H17 -0.293 -1.905 -1.935
C18 0.819 2.414 -0.404
H19 1.370 2.016 1.614
C20 0.704 0.203 0.724

Bonds of each atom but hydrogen, with their lengths:
C1: S3 1.756, H13 1.081, C20 1.329
S3: C1 1.756, O8 1.434, O9 1.432, C14 1.764
N4: C5 1.155
C5: N4 1.155, C18 1.463
O7: C11 1.410, H12 0.959
O8: S3 1.434
O9: S3 1.432
C11: O7 1.410, C18 1.533, H19 1.094, C20 1.499
C14: H2 1.086, S3 1.764, H10 1.087, H17 1.086
C18: C5 1.463, H6 1.089, C11 1.533, H16 1.088
C20: C1 1.329, C11 1.499, H15 1.085

Double bonds: C1=C20, S3=O8, S3=O9
Triple bond: N4#C5

SMILES: CS(=O)(=O)/C=C/[C@H](O)CC#N

Atoms in the order of the SMILES: C14, S3, O8, O9, C1, C20, C11, O7, C18, C5, N4

atom x y z
O1 -0.261 1.446 1.199
C2 -0.638 1.000 -0.116
H3 2.023 0.298 -0.692
H4 1.070 0.776 -2.116
H5 -0.772 -0.734 -1.313
C6 0.191 -1.318 0.505
H7 -0.742 -1.511 1.042
C8 -0.052 -0.304 -0.611
H9 -1.967 0.199 1.457
H10 0.947 -0.071 1.755
C11 -1.629 1.094 0.952
C12 1.230 0.001 -1.373
H13 -0.635 1.807 -0.842
H14 -2.316 1.931 0.962
O15 1.218 -0.921 1.390
H16 0.512 -2.257 0.060
Cl17 1.818 -1.433 -2.258

Bonds of each atom but hydrogen, with their lengths:
O1: C2 1.439, C11 1.434
C2: O1 1.439, C8 1.513, C11 1.460, H13 1.086
C6: H7 1.094, C8 1.527, O15 1.413, H16 1.088
C8: C2 1.513, H5 1.094, C6 1.527, C12 1.522
C11: O1 1.434, C2 1.460, H9 1.082, H14 1.083
C12: H3 1.087, H4 1.085, C8 1.522, Cl17 1.785
O15: C6 1.413, H10 0.964
Cl17: C12 1.785

SMILES: OC[C@H](CCl)[C@H]1CO1

Atoms in the order of the SMILES: O15, C6, C8, C12, Cl17, C2, C11, O1

atom x y z
N1 -0.470 -0.876 0.426
H2 -2.225 0.207 -0.082
C3 1.247 0.812 0.315
H4 -1.247 0.901 1.225
N5 1.199 2.738 -2.561
H6 2.343 2.608 0.469
H7 -0.075 -2.760 -0.388
H8 1.101 -0.893 -0.931
H9 -1.514 -1.971 -1.068
H10 -2.216 -0.546 1.528
H11 0.949 -0.372 1.699
H12 -0.106 0.347 -1.294
C13 1.438 2.396 -1.478
O14 1.519 0.409 1.564
C15 0.422 -0.165 -0.481
C16 1.723 1.978 -0.151
C17 -1.603 -0.032 0.790
C18 -0.929 -2.129 -0.152
H19 -1.555 -2.649 0.570

Bonds of each atom but hydrogen, with their lengths:
N1: C15 1.457, C17 1.459, C18 1.454
C3: O14 1.340, C15 1.506, C16 1.343
N5: C13 1.161
C13: N5 1.161, C16 1.420
O14: C3 1.340, H11 0.976
C15: N1 1.457, C3 1.506, H8 1.092, H12 1.096
C16: C3 1.343, H6 1.080, C13 1.420
C17: N1 1.459, H2 1.097, H4 1.089, H10 1.088
C18: N1 1.454, H7 1.088, H9 1.098, H19 1.088

Double bond: C3=C16
Triple bond: N5#C13

SMILES: CN(C)C/C(O)=C\C#N

Atoms in the order of the SMILES: C18, N1, C17, C15, C3, O14, C16, C13, N5